Calculated interaction energies (gas phase, molecules kept rigid in the shapes that they have in contact, zero with the same shapes far apart, machine-learned potential, ±0.4 kJ/mol)

[C-]#[N+]CS and Oc1ccccc1 (phenol), C···H:

distance (Å)  energy (kJ/mol)
1.84          -21.2
2.04          -34.4
2.24          -37.6
2.44          -35.9
2.64          -32.2
2.94          -25.7
3.24          -20.0
3.74          -12.9
4.24          -8.4
5.24          -3.8
6.24          -1.8
8.24          -0.6

NC=O (formamide) and NN (hydrazine), H···N:

distance (Å)  energy (kJ/mol)
1.58          -17.8
1.78          -40.6
1.98          -45.8
2.18          -43.1
2.38          -37.5
2.68          -28.4
2.98          -20.7
3.48          -12.2
3.98          -7.3
4.98          -3.0
5.98          -1.4
7.98          -0.4

CCC(N)=S and OC=O, S···H:

distance (Å)  energy (kJ/mol)
1.78          -24.7
1.98          -59.4
2.18          -67.0
2.38          -63.0
2.58          -54.8
2.88          -41.6
3.18          -30.7
3.68          -18.5
4.18          -11.5
5.18          -5.1
6.18          -2.6
8.18          -1.0

C=C[C@@H]1C[C@@H]1[SiH3] and Clc1ccccc1 (chlorobenzene), Si···C:

distance (Å)  energy (kJ/mol)
3.29          -9.0
3.49          -18.7
3.69          -20.9
3.89          -19.7
4.09          -17.3
4.39          -13.3
4.69          -9.8
5.19          -5.9
5.69          -3.6
6.69          -1.5
7.69          -0.8
9.69          -0.3

C=C[C@@H](Br)C=O and Fc1ccccc1 (fluorobenzene), Br···C:

distance (Å)  energy (kJ/mol)
3.70          -11.0
3.90          -20.4
4.10          -22.6
4.30          -21.4
4.50          -18.8
4.80          -14.5
5.10          -10.9
5.60          -6.7
6.10          -4.2
7.10          -1.8
8.10          -0.9
10.10         -0.3

C=O (formaldehyde) and c1ccc2[nH]ccc2c1 (indole), O···H:

distance (Å)  energy (kJ/mol)
1.67          -9.4
1.87          -23.2
2.07          -26.2
2.27          -24.7
2.47          -21.6
2.77          -16.6
3.07          -12.6
3.57          -8.0
4.07          -5.2
5.07          -2.6
6.07          -1.4
8.07          -0.6